## Computed bond lengths and angles (gas phase, atoms numbered as in the SMILES, hydrogens last)

### NC[C@@]1(C#Cc2ccc(C(N)=O)cc2)CCC[C@H](OC(F)(F)F)C1

| bond | length (Å) |
| --- | --- |
| N1-C2 | 1.455 |
| C2-C3 | 1.541 |
| C3-C4 | 1.468 |
| C4#C5 | 1.210 |
| C5-C6 | 1.430 |
| C6:C7 | 1.400 |
| C7:C8 | 1.385 |
| C8:C9 | 1.394 |
| C9-C10 | 1.496 |
| C10-N11 | 1.366 |
| C10=O12 | 1.216 |
| C9:C13 | 1.395 |
| C13:C14 | 1.387 |
| C3-C15 | 1.540 |
| C15-C16 | 1.526 |
| C16-C17 | 1.526 |
| C17-C18 | 1.514 |
| C18-O19 | 1.452 |
| O19-C20 | 1.332 |
| C20-F21 | 1.343 |
| C20-F22 | 1.339 |
| C20-F23 | 1.322 |
| C18-C24 | 1.517 |
| C24-C3 | 1.541 |
| C14:C6 | 1.398 |
| N1-H25 | 1.010 |
| N1-H26 | 1.012 |
| C2-H27 | 1.097 |
| C2-H28 | 1.090 |
| C7-H29 | 1.080 |
| C8-H30 | 1.080 |
| N11-H31 | 1.002 |
| N11-H32 | 1.005 |
| C13-H33 | 1.081 |
| C14-H34 | 1.080 |
| C15-H35 | 1.092 |
| C15-H36 | 1.091 |
| C16-H37 | 1.092 |
| C16-H38 | 1.090 |
| C17-H39 | 1.090 |
| C17-H40 | 1.093 |
| C18-H41 | 1.091 |
| C24-H42 | 1.092 |
| C24-H43 | 1.088 |

| angle | value (degrees) |
| --- | --- |
| N1-C2-C3 | 110.9 |
| C2-C3-C4 | 107.7 |
| C2-C3-C15 | 110.2 |
| C2-C3-C24 | 111.8 |
| C4-C3-C15 | 108.9 |
| C4-C3-C24 | 108.6 |
| C15-C3-C24 | 109.6 |
| C3-C4-C5 | 179.4 |
| C4-C5-C6 | 179.4 |
| C5-C6-C7 | 120.5 |
| C5-C6-C14 | 120.3 |
| C7-C6-C14 | 119.2 |
| C6-C7-C8 | 120.3 |
| C7-C8-C9 | 120.4 |

### CSc1ncc(C(F)(F)F)cc1N(C)C

| bond | length (Å) |
| --- | --- |
| C1-S2 | 1.797 |
| S2-C3 | 1.754 |
| C3:N4 | 1.324 |
| N4:C5 | 1.341 |
| C5:C6 | 1.379 |
| C6-C7 | 1.494 |
| C7-F8 | 1.342 |
| C7-F9 | 1.334 |
| C7-F10 | 1.342 |
| C6:C11 | 1.398 |
| C11:C12 | 1.381 |
| C12-N13 | 1.409 |
| N13-C14 | 1.461 |
| N13-C15 | 1.451 |
| C12:C3 | 1.421 |
| C1-H16 | 1.085 |
| C1-H17 | 1.088 |
| C1-H18 | 1.085 |
| C5-H19 | 1.080 |
| C11-H20 | 1.081 |
| C14-H21 | 1.097 |
| C14-H22 | 1.086 |
| C14-H23 | 1.089 |
| C15-H24 | 1.098 |
| C15-H25 | 1.088 |
| C15-H26 | 1.088 |

| angle | value (degrees) |
| --- | --- |
| C1-S2-C3 | 100.1 |
| S2-C3-N4 | 118.9 |
| S2-C3-C12 | 117.7 |
| N4-C3-C12 | 123.4 |
| C3-N4-C5 | 118.5 |
| N4-C5-C6 | 122.5 |
| C5-C6-C7 | 121.8 |
| C5-C6-C11 | 119.1 |
| C7-C6-C11 | 119.1 |
| C6-C7-F8 | 111.6 |
| C6-C7-F9 | 112.4 |
| C6-C7-F10 | 111.6 |
| F8-C7-F9 | 107.3 |
| F8-C7-F10 | 106.3 |

### C1C[C@@H]2C[C@@H]2C1

| bond | length (Å) |
| --- | --- |
| C1-C2 | 1.537 |
| C2-C3 | 1.514 |
| C3-C4 | 1.504 |
| C4-C5 | 1.504 |
| C5-C6 | 1.513 |
| C6-C1 | 1.537 |
| C5-C3 | 1.508 |
| C1-H7 | 1.089 |
| C1-H8 | 1.088 |
| C2-H9 | 1.090 |
| C2-H10 | 1.092 |
| C3-H11 | 1.080 |
| C4-H12 | 1.081 |
| C4-H13 | 1.079 |
| C5-H14 | 1.080 |
| C6-H15 | 1.092 |
| C6-H16 | 1.090 |

| angle | value (degrees) |
| --- | --- |
| C2-C1-C6 | 105.0 |
| C1-C2-C3 | 104.6 |
| C2-C3-C4 | 117.0 |
| C2-C3-C5 | 107.9 |
| C4-C3-C5 | 59.9 |
| C3-C4-C5 | 60.2 |
| C4-C5-C6 | 117.1 |
| C4-C5-C3 | 59.9 |
| C6-C5-C3 | 107.9 |
| C5-C6-C1 | 104.6 |

### N#C[C@H]1CC[C@H](C2CC2)CC1

| bond | length (Å) |
| --- | --- |
| N1#C2 | 1.157 |
| C2-C3 | 1.465 |
| C3-C4 | 1.532 |
| C4-C5 | 1.523 |
| C5-C6 | 1.527 |
| C6-C7 | 1.505 |
| C7-C8 | 1.501 |
| C8-C9 | 1.506 |
| C6-C10 | 1.527 |
| C10-C11 | 1.523 |
| C11-C3 | 1.533 |
| C9-C7 | 1.501 |
| C3-H12 | 1.094 |
| C4-H13 | 1.090 |
| C4-H14 | 1.093 |
| C5-H15 | 1.091 |
| C5-H16 | 1.095 |
| C6-H17 | 1.098 |
| C7-H18 | 1.084 |
| C8-H19 | 1.081 |
| C8-H20 | 1.079 |
| C9-H21 | 1.079 |
| C9-H22 | 1.081 |
| C10-H23 | 1.095 |
| C10-H24 | 1.091 |
| C11-H25 | 1.093 |
| C11-H26 | 1.090 |

| angle | value (degrees) |
| --- | --- |
| N1-C2-C3 | 178.9 |
| C2-C3-C4 | 110.8 |
| C2-C3-C11 | 110.7 |
| C4-C3-C11 | 110.8 |
| C3-C4-C5 | 110.4 |
| C4-C5-C6 | 112.1 |
| C5-C6-C7 | 111.3 |
| C5-C6-C10 | 110.3 |
| C7-C6-C10 | 111.3 |
| C6-C7-C8 | 119.7 |
| C6-C7-C9 | 119.7 |
| C8-C7-C9 | 60.3 |
| C7-C8-C9 | 59.9 |
| C8-C9-C7 | 59.9 |

### Fc1ccc(/C=C\Br)cc1

| bond | length (Å) |
| --- | --- |
| F1-C2 | 1.342 |
| C2:C3 | 1.383 |
| C3:C4 | 1.389 |
| C4:C5 | 1.399 |
| C5-C6 | 1.466 |
| C6=C7 | 1.335 |
| C7-Br8 | 1.882 |
| C5:C9 | 1.400 |
| C9:C10 | 1.388 |
| C10:C2 | 1.383 |
| C3-H11 | 1.080 |
| C4-H12 | 1.078 |
| C6-H13 | 1.085 |
| C7-H14 | 1.078 |
| C9-H15 | 1.082 |
| C10-H16 | 1.079 |

| angle | value (degrees) |
| --- | --- |
| F1-C2-C3 | 118.9 |
| F1-C2-C10 | 118.9 |
| C3-C2-C10 | 122.2 |
| C2-C3-C4 | 118.9 |
| C3-C4-C5 | 120.8 |
| C4-C5-C6 | 123.9 |
| C4-C5-C9 | 118.4 |
| C6-C5-C9 | 117.6 |
| C5-C6-C7 | 131.4 |
| C6-C7-Br8 | 126.8 |
| C5-C9-C10 | 121.5 |
| C9-C10-C2 | 118.3 |

### N#C[C@@H]1CC[C@@H]2C[C@@H]3CCN(CO)[C@@H]3[C@@H]2C1

| bond | length (Å) |
| --- | --- |
| N1#C2 | 1.157 |
| C2-C3 | 1.465 |
| C3-C4 | 1.532 |
| C4-C5 | 1.524 |
| C5-C6 | 1.524 |
| C6-C7 | 1.535 |
| C7-C8 | 1.534 |
| C8-C9 | 1.531 |
| C9-C10 | 1.519 |
| C10-N11 | 1.464 |
| N11-C12 | 1.439 |
| C12-O13 | 1.407 |
| N11-C14 | 1.465 |
| C14-C15 | 1.539 |
| C15-C16 | 1.525 |
| C16-C3 | 1.533 |
| C15-C6 | 1.538 |
| C14-C8 | 1.555 |
| C3-H17 | 1.094 |
| C4-H18 | 1.092 |
| C4-H19 | 1.090 |
| C5-H20 | 1.092 |
| C5-H21 | 1.093 |
| C6-H22 | 1.095 |
| C7-H23 | 1.092 |
| C7-H24 | 1.090 |
| C8-H25 | 1.091 |
| C9-H26 | 1.089 |
| C9-H27 | 1.091 |
| C10-H28 | 1.102 |
| C10-H29 | 1.090 |
| C12-H30 | 1.094 |
| C12-H31 | 1.098 |
| O13-H32 | 0.960 |
| C14-H33 | 1.098 |
| C15-H34 | 1.092 |
| C16-H35 | 1.092 |
| C16-H36 | 1.088 |

| angle | value (degrees) |
| --- | --- |
| N1-C2-C3 | 178.5 |
| C2-C3-C4 | 110.6 |
| C2-C3-C16 | 110.3 |
| C4-C3-C16 | 110.8 |
| C3-C4-C5 | 110.0 |
| C4-C5-C6 | 112.8 |
| C5-C6-C7 | 115.9 |
| C5-C6-C15 | 114.0 |
| C7-C6-C15 | 103.3 |
| C6-C7-C8 | 104.1 |
| C7-C8-C9 | 118.0 |
| C7-C8-C14 | 106.2 |
| C9-C8-C14 | 104.0 |
| C8-C9-C10 | 102.4 |